Bond dissociation enthalpies of CCC1CC(C)C1, calculated (isolated molecules, 298.15 K, ±1.8 kJ/mol)

bond	radicals formed	bond dissociation enthalpy (kJ/mol)
C-C	methyl radical ([CH3]) + [CH2]C1CC(C)C1	371
C-C	ethyl radical ([CH2]C) + CC1C[CH]C1	376
C-C	CCC1C[CH]C1 + methyl radical ([CH3])	379
C-H	[CH2]CC1CC(C)C1 + hydrogen atom ([H])	424
C-H	C[CH]C1CC(C)C1 + hydrogen atom ([H])	411
C-H	CC[C]1CC(C)C1 + hydrogen atom ([H])	413
C-H	CCC1[CH]C(C)C1 + hydrogen atom ([H])	422
C-H	CCC1C[C](C)C1 + hydrogen atom ([H])	411
C-H	[CH2]C1CC(CC)C1 + hydrogen atom ([H])	420